Conformers, computed (isolated molecules, atoms numbered as in the SMILES, hydrogens last, ±0.1 kcal/mol):

CCC/N=C\CSC

| conformer | shape | energy above the lowest (kcal/mol) |
| --- | --- | --- |
| 1 | C1-C2-C3-N4 65°; C2-C3-N4-C5 -155°; N4-C5-C6-S7 114°; C5-C6-S7-C8 -65° | 0.00 |
| 2 | C1-C2-C3-N4 175°; C2-C3-N4-C5 90°; N4-C5-C6-S7 113°; C5-C6-S7-C8 -65° | 0.33 |
| 3 | C1-C2-C3-N4 -65°; C2-C3-N4-C5 176°; N4-C5-C6-S7 115°; C5-C6-S7-C8 -64° | 0.41 |
| 4 | C1-C2-C3-N4 180°; C2-C3-N4-C5 178°; N4-C5-C6-S7 115°; C5-C6-S7-C8 -64° | 0.60 |

CC/N=C/CC(C)(C)C

| conformer | shape | energy above the lowest (kcal/mol) |
| --- | --- | --- |
| 1 | C1-C2-N3-C4 117°; N3-C4-C5-C6 106°; C4-C5-C6-C7 -65° | 0.00 |
| 2 | C1-C2-N3-C4 122°; N3-C4-C5-C6 116°; C4-C5-C6-C7 62° | 0.03 |
| 3 | C1-C2-N3-C4 -119°; N3-C4-C5-C6 109°; C4-C5-C6-C7 -63° | 0.09 |
| 4 | C1-C2-N3-C4 120°; N3-C4-C5-C6 1°; C4-C5-C6-C7 -62° | 1.11 |

CC/N=C\CC(C)(C)C

| conformer | shape | energy above the lowest (kcal/mol) |
| --- | --- | --- |
| 1 | C1-C2-N3-C4 132°; N3-C4-C5-C6 -103°; C4-C5-C6-C7 -57° | 0.00 |
| 2 | C1-C2-N3-C4 98°; N3-C4-C5-C6 107°; C4-C5-C6-C7 57° | 0.02 |
| 3 | C1-C2-N3-C4 -168°; N3-C4-C5-C6 109°; C4-C5-C6-C7 -65° | 0.24 |
| 4 | C1-C2-N3-C4 93°; N3-C4-C5-C6 -134°; C4-C5-C6-C7 177° | 0.57 |

CC/N=C/CCO

| conformer | shape | energy above the lowest (kcal/mol) |
| --- | --- | --- |
| 1 | C1-C2-N3-C4 119°; N3-C4-C5-C6 -9°; C4-C5-C6-O7 62°; C5-C6-O7-H18 -62°; hydrogen bond O7-H···N3 2.10 Å | 0.00 |
| 2 | C1-C2-N3-C4 119°; N3-C4-C5-C6 1°; C4-C5-C6-O7 180°; C5-C6-O7-H18 -180° | 3.30 |
| 3 | C1-C2-N3-C4 -120°; N3-C4-C5-C6 -116°; C4-C5-C6-O7 -63°; C5-C6-O7-H18 179° | 3.70 |
| 4 | C1-C2-N3-C4 118°; N3-C4-C5-C6 111°; C4-C5-C6-O7 178°; C5-C6-O7-H18 -61° | 4.59 |

CC/N=C/CNC(C)=O

| conformer | shape | energy above the lowest (kcal/mol) |
| --- | --- | --- |
| 1 | C1-C2-N3-C4 -120°; N3-C4-C5-N6 0°; C4-C5-N6-C7 -179°; C5-N6-C7-C8 179° | 0.00 |
| 2 | C1-C2-N3-C4 120°; N3-C4-C5-N6 1°; C4-C5-N6-C7 -179°; C5-N6-C7-C8 179° | 0.00 |
| 3 | C1-C2-N3-C4 -119°; N3-C4-C5-N6 0°; C4-C5-N6-C7 -174°; C5-N6-C7-C8 177° | 0.30 |
| 4 | C1-C2-N3-C4 119°; N3-C4-C5-N6 -122°; C4-C5-N6-C7 -88°; C5-N6-C7-C8 179° | 2.53 |
| 5 | C1-C2-N3-C4 -118°; N3-C4-C5-N6 124°; C4-C5-N6-C7 83°; C5-N6-C7-C8 -176° | 2.54 |

CC/N=C\CNC(C)=O

| conformer | shape | energy above the lowest (kcal/mol) |
| --- | --- | --- |
| 1 | C1-C2-N3-C4 94°; N3-C4-C5-N6 -146°; C4-C5-N6-C7 82°; C5-N6-C7-C8 -177° | 0.00 |
| 2 | C1-C2-N3-C4 117°; N3-C4-C5-N6 -70°; C4-C5-N6-C7 176°; C5-N6-C7-C8 179° | 1.21 |